Electron affinities of radicals (calculated, isolated molecules, 298.15 K, from a machine-learned potential, ±0.5 kcal/mol)

| radical | anion | electron affinity (kcal/mol) |
| --- | --- | --- |
| CS(=O)(=O)[C]1CCCC(Cc2ccccc2)N1 | CS(=O)(=O)[C-]1CCCC(Cc2ccccc2)N1 | 29.6 |
| CS(=O)(=O)[C]1CCCC(N)N1 | CS(=O)(=O)[C-]1CCCC(N)N1 | 31.2 |
| CS(=O)(=O)[C]1CCCC(C=O)N1 | CS(=O)(=O)[C-]1CCCC(C=O)N1 | 35.8 |
| CS(=O)(=O)C1CCCC([NH])N1 | CS(=O)(=O)C1CCCC([NH-])N1 | 38.1 |
| CS(=O)(=O)C1CCCC(C=O)[N]1 | CS(=O)(=O)C1CCCC(C=O)[N-]1 | 51.4 |
| [CH2]S(=O)(=O)C1CCCC(N)N1 | [CH2-]S(=O)(=O)C1CCCC(N)N1 | 55.1 |
| [CH2]S(=O)(=O)C1CCCC(Cc2ccccc2)N1 | [CH2-]S(=O)(=O)C1CCCC(Cc2ccccc2)N1 | 55.1 |
| [CH2]S(=O)(=O)C1CCCC(Cl)N1 | [CH2-]S(=O)(=O)C1CCCC(Cl)N1 | 59.6 |
| [CH2]S(=O)(=O)C1CCCC(C=O)N1 | [CH2-]S(=O)(=O)C1CCCC(C=O)N1 | 60.0 |